Calculated positions (Å) and forces (eV/Å, ±0.009), distorted molecules. Atoms in the order of the SMILES, hydrogens last

N#Cc1ccc(CC(=O)OCC(F)F)cc1

Energy above the relaxed shape: 1.043 eV

25
positions, forces
N -5.108 -1.242 -1.550 -0.413 0.042 -0.363
C -4.146 -0.661 -1.282 -0.801 -1.254 0.739
C -2.948 -0.119 -0.805 0.990 1.505 0.273
C -2.261 0.658 -1.727 0.466 0.284 -0.929
C -1.097 1.281 -1.349 1.958 0.895 1.330
C -0.673 1.160 0.025 0.163 0.707 -1.763
C 0.596 1.838 0.399 1.238 0.426 3.249
C 1.797 0.941 0.160 1.188 -1.635 -1.533
O 2.427 0.806 -0.911 -1.746 0.570 3.113
O 2.025 0.126 1.279 0.429 0.240 -2.440
C 3.021 -0.924 0.992 -1.516 0.757 2.471
C 2.483 -2.067 0.243 -1.426 -0.608 -0.807
F 3.426 -3.042 0.159 -0.019 0.597 -0.387
F 1.451 -2.629 0.935 -0.071 0.147 0.132
C -1.401 0.439 0.959 2.145 0.757 0.979
C -2.501 -0.169 0.538 -3.735 -2.715 -1.053
H -2.605 0.771 -2.756 -0.079 -0.203 0.357
H -0.421 1.900 -2.040 -1.366 -1.096 0.996
H 0.755 2.747 -0.144 -0.007 0.454 -0.364
H 0.619 2.105 1.573 -0.182 -0.586 -2.653
H 3.870 -0.516 0.569 1.580 0.816 -1.118
H 3.240 -1.259 1.985 0.340 -0.342 0.477
H 2.055 -1.755 -0.727 0.632 -0.574 0.124
H -1.062 0.297 2.000 -0.113 0.342 -0.769
H -3.101 -0.820 1.187 0.346 0.474 -0.061

CSCC(=O)OC(=O)CC(F)F

Energy above the relaxed shape: 5.837 eV

20
positions, forces
C 1.899 -2.304 -0.742 2.049 0.883 -5.180
S 1.303 -2.313 0.878 0.616 1.463 1.316
C 2.064 -0.641 1.378 -8.133 0.635 2.015
C 1.136 0.504 0.774 2.107 1.216 -3.400
O 1.542 1.022 -0.343 -2.916 -1.759 5.291
O -0.013 0.959 1.628 4.694 -2.807 -2.341
C -1.020 1.541 0.941 0.923 0.780 2.468
O -1.502 2.396 1.602 -2.276 1.684 -0.540
C -1.322 0.985 -0.319 -1.610 -2.204 -8.455
C -2.897 1.133 -0.883 6.294 4.219 11.951
F -3.515 0.408 -0.064 -4.033 -5.173 3.544
F -3.106 0.891 -1.990 -1.417 -3.712 -13.005
H 1.588 -1.411 -1.458 0.293 -1.358 1.907
H 1.579 -3.160 -1.367 -0.498 0.063 0.928
H 3.047 -2.387 -0.999 -1.756 0.365 1.458
H 2.905 -0.471 0.911 4.756 0.446 -1.658
H 1.866 -0.392 2.439 1.161 -1.046 -0.219
H -0.983 1.641 -1.313 0.652 -1.661 2.907
H -1.006 -0.295 -0.495 -0.815 4.153 0.635
H -3.278 2.040 -0.623 -0.092 3.811 0.378

CC(=O)OC[C@@H](C)Br

Energy above the relaxed shape: 1.971 eV

17
positions, forces
C 1.390 2.188 -0.252 -2.463 8.037 3.703
C 0.621 1.357 0.612 -0.385 -2.652 0.150
O -0.147 1.486 1.530 0.434 0.601 -0.442
O 0.972 0.160 0.097 -0.630 -1.817 0.629
C 0.382 -0.985 0.734 0.051 -0.172 -0.094
C -1.034 -1.200 0.236 -0.001 0.002 0.031
C -1.129 -1.374 -1.262 -0.003 -0.017 0.025
Br -1.683 -2.809 1.135 -0.009 0.004 -0.004
H 1.014 2.452 -1.166 -0.662 -0.348 -2.504
H 1.030 3.420 0.328 1.001 -2.947 -1.561
H 2.384 2.333 -0.075 2.670 -0.642 0.067
H 1.012 -1.824 0.451 -0.017 -0.039 0.028
H 0.393 -0.850 1.812 0.006 -0.003 0.012
H -1.681 -0.405 0.596 0.005 -0.020 -0.018
H -0.504 -2.203 -1.592 -0.009 0.003 -0.003
H -0.783 -0.464 -1.752 0.006 0.004 -0.018
H -2.154 -1.567 -1.566 0.005 0.007 -0.001

O=[N+]([O-])/C=C(/O)CCCl

Energy above the relaxed shape: 0.189 eV

15
positions, forces
O 0.175 0.470 2.189 2.465 0.095 -0.229
N 1.380 0.442 1.778 -0.560 -0.199 0.281
O 2.407 0.638 2.460 -1.790 -0.151 -0.602
C 1.614 0.104 0.392 -0.248 0.106 -0.165
C 0.654 0.146 -0.566 0.650 0.504 0.298
O 1.063 -0.101 -1.836 -0.715 -0.349 0.038
C -0.773 0.555 -0.404 -0.541 -1.333 -0.307
C -1.666 -0.670 -0.121 -0.648 0.871 -1.185
Cl -1.732 -1.800 -1.518 0.343 -0.035 -0.020
H 2.647 -0.115 0.152 -0.247 0.033 0.172
H 0.272 -0.383 -2.338 0.617 0.185 0.221
H -1.106 1.056 -1.304 -0.016 0.032 -0.237
H -0.913 1.206 0.423 0.103 0.579 0.660
H -2.714 -0.401 -0.014 0.210 0.277 0.276
H -1.329 -1.197 0.728 0.377 -0.617 0.800